A relaxed molecule, computed positions (Å). Atoms in no particular order

| atom | x (Å) | y (Å) | z (Å) |
| --- | --- | --- | --- |
| H1 | -3.243 | -0.997 | -0.999 |
| H2 | 1.366 | -0.341 | -2.344 |
| H3 | -1.380 | 2.649 | -2.449 |
| H4 | -1.859 | 0.596 | 1.306 |
| C5 | -0.695 | 1.807 | -2.338 |
| C6 | 1.896 | -0.908 | 1.658 |
| C7 | -1.556 | 1.355 | 0.584 |
| C8 | -2.953 | -0.194 | -1.677 |
| H9 | 1.341 | 0.570 | 4.460 |
| H10 | -2.313 | 2.141 | 0.572 |
| Si11 | -1.363 | 0.581 | -1.100 |
| C12 | 1.260 | -0.816 | -1.376 |
| H13 | -0.565 | 1.354 | -3.321 |
| H14 | -0.616 | 1.789 | 0.924 |
| H15 | 0.856 | -2.940 | 0.462 |
| O16 | -0.499 | -1.777 | -0.103 |
| C17 | 2.417 | -1.847 | 0.649 |
| H18 | -3.758 | 0.542 | -1.699 |
| H19 | 0.269 | 2.203 | -2.017 |
| H20 | -2.855 | -0.615 | -2.678 |
| H21 | 3.462 | -2.045 | 0.885 |
| O22 | 1.784 | -3.108 | 0.687 |
| C23 | -0.113 | -0.854 | -0.821 |
| C24 | 2.366 | -1.227 | -0.737 |
| C25 | 0.933 | 0.788 | 3.475 |
| C26 | 1.467 | -0.132 | 2.476 |
| H27 | 3.319 | -1.096 | -1.235 |
| H28 | -0.151 | 0.707 | 3.528 |
| H29 | 1.183 | 1.818 | 3.224 |

Bonds of each atom but hydrogen, with their lengths:
C5: H3 1.091, Si11 1.866, H13 1.090, H19 1.090
C6: C17 1.474, C26 1.206
C7: H4 1.090, H10 1.091, Si11 1.863, H14 1.090
C8: H1 1.090, Si11 1.861, H18 1.091, H20 1.090
Si11: C5 1.866, C7 1.863, C8 1.861, C23 1.923
C12: H2 1.083, C23 1.481, C24 1.342
O16: C23 1.231
C17: C6 1.474, H21 1.089, O22 1.411, C24 1.519
O22: H15 0.970, C17 1.411
C23: Si11 1.923, C12 1.481, O16 1.231
C24: C12 1.342, C17 1.519, H27 1.083
C25: H9 1.088, C26 1.459, H28 1.088, H29 1.089
C26: C6 1.206, C25 1.459

Double bonds: C12=C24, O16=C23
Triple bond: C6#C26

SMILES: CC#C[C@@H](O)/C=C\C(=O)[Si](C)(C)C

Atoms in the order of the SMILES: C25, C26, C6, C17, O22, C24, C12, C23, O16, Si11, C8, C7, C5